Conformers (calculated, isolated molecules, atoms numbered as in the SMILES, hydrogens last, machine-learned potential, ±0.4 kJ/mol)

**O=C/C=C/[C@@H]1C[C@H]1c1ccc([N+](=O)[O-])cc1**

| conformer | shape | relative energy (kJ/mol) |
| --- | --- | --- |
| 1 | O1-C2-C3-C4 -180°; C3-C4-C5-C6 17°; C6-C7-C8-C9 30°; C10-C11-N12-O13 -1° | 0.0 |
| 2 | O1-C2-C3-C4 179°; C3-C4-C5-C6 -146°; C6-C7-C8-C9 128°; C10-C11-N12-O13 -2° | 0.1 |
| 3 | O1-C2-C3-C4 0°; C3-C4-C5-C6 -147°; C6-C7-C8-C9 -20°; C10-C11-N12-O13 0° | 5.9 |
| 4 | O1-C2-C3-C4 -6°; C3-C4-C5-C6 -10°; C6-C7-C8-C9 -150°; C10-C11-N12-O13 179° | 8.8 |

**O=C/C=C\[C@@H]1C[C@H]1c1ccc([N+](=O)[O-])cc1**

| conformer | shape | relative energy (kJ/mol) |
| --- | --- | --- |
| 1 | O1-C2-C3-C4 0°; C3-C4-C5-C6 -147°; C6-C7-C8-C9 -145°; C10-C11-N12-O13 0° | 0.0 |
| 2 | O1-C2-C3-C4 -180°; C3-C4-C5-C6 -151°; C6-C7-C8-C9 29°; C10-C11-N12-O13 -180° | 0.1 |
| 3 | O1-C2-C3-C4 -12°; C3-C4-C5-C6 -164°; C6-C7-C8-C9 108°; C10-C11-N12-O13 1° | 2.4 |
| 4 | O1-C2-C3-C4 -180°; C3-C4-C5-C6 -148°; C6-C7-C8-C9 -33°; C10-C11-N12-O13 -180° | 4.0 |

**O=[N+]([O-])[C@@H]1C[C@@H]1/C=C/Cc1ccccc1**

| conformer | shape | relative energy (kJ/mol) |
| --- | --- | --- |
| 1 | O1-N2-C4-C5 -165°; C5-C6-C7-C8 156°; C7-C8-C9-C10 -116°; C8-C9-C10-C11 59° | 0.0 |
| 2 | O1-N2-C4-C5 -166°; C5-C6-C7-C8 156°; C7-C8-C9-C10 0°; C8-C9-C10-C11 96° | 0.2 |
| 3 | O1-N2-C4-C5 -164°; C5-C6-C7-C8 164°; C7-C8-C9-C10 -111°; C8-C9-C10-C11 62° | 0.3 |
| 4 | O1-N2-C4-C5 -174°; C5-C6-C7-C8 21°; C7-C8-C9-C10 4°; C8-C9-C10-C11 78° | 3.8 |

**O=[N+]([O-])[C@@H]1C[C@@H]1/C=C\Cc1ccccc1**

| conformer | shape | relative energy (kJ/mol) |
| --- | --- | --- |
| 1 | O1-N2-C4-C5 -159°; C5-C6-C7-C8 173°; C7-C8-C9-C10 47°; C8-C9-C10-C11 -139° | 0.0 |
| 2 | O1-N2-C4-C5 -168°; C5-C6-C7-C8 179°; C7-C8-C9-C10 113°; C8-C9-C10-C11 113° | 0.6 |
| 3 | O1-N2-C4-C5 13°; C5-C6-C7-C8 177°; C7-C8-C9-C10 113°; C8-C9-C10-C11 -59° | 0.6 |
| 4 | O1-N2-C4-C5 -168°; C5-C6-C7-C8 -150°; C7-C8-C9-C10 -33°; C8-C9-C10-C11 115° | 3.9 |

**O=[N+]([O-])[C@@H]1C[C@H]1/C=C\Cc1ccccc1**

| conformer | shape | relative energy (kJ/mol) |
| --- | --- | --- |
| 1 | O1-N2-C4-C5 -151°; C5-C6-C7-C8 -166°; C7-C8-C9-C10 -35°; C8-C9-C10-C11 -51° | 0.0 |
| 2 | O1-N2-C4-C5 -153°; C5-C6-C7-C8 140°; C7-C8-C9-C10 53°; C8-C9-C10-C11 48° | 2.8 |
| 3 | O1-N2-C4-C5 -149°; C5-C6-C7-C8 -48°; C7-C8-C9-C10 113°; C8-C9-C10-C11 -26° | 4.4 |
| 4 | O1-N2-C4-C5 -148°; C5-C6-C7-C8 -55°; C7-C8-C9-C10 -118°; C8-C9-C10-C11 -115° | 6.5 |

**O=[N+]([O-])[C@@H]1C[C@@H]1/C=C\c1ccccc1**

| conformer | shape | relative energy (kJ/mol) |
| --- | --- | --- |
| 1 | O1-N2-C4-C5 -166°; C5-C6-C7-C8 172°; C7-C8-C9-C10 -141° | 0.0 |
| 2 | O1-N2-C4-C5 -164°; C5-C6-C7-C8 137°; C7-C8-C9-C10 138° | 2.3 |
| 3 | O1-N2-C4-C5 -165°; C5-C6-C7-C8 50°; C7-C8-C9-C10 38° | 7.9 |